Isomers (calculated, gas phase, 298.15 K):

C20H25N3 (±0.3 kcal/mol):

| isomer | relative enthalpy (kcal/mol) |
| --- | --- |
| C(=N/[C@@]12CC[C@@H]1CC[C@@H]1CCCC[C@H]12)/c1cccc2n[nH]cc12 | 0.0 |
| C(=N/[C@@]12CC[C@@H]1CC[C@H]1CCCC[C@@H]12)/c1cccc2n[nH]cc12 | 7.0 |
| C(=N/[C@@]12CC[C@@H]1CC[C@H]1CCCC[C@H]12)/c1cccc2n[nH]cc12 | 4.0 |
| C(=N/[C@@]12CC[C@H]1CC[C@@H]1CCCC[C@@H]12)/c1cccc2n[nH]cc12 | 8.8 |

C4H7BrOS (±0.17 kcal/mol):

| isomer | relative enthalpy (kcal/mol) |
| --- | --- |
| CSC/C(O)=C/Br | 0.0 |
| CSC/C(O)=C\Br | 1.4 |

C6H5F5O (±0.5 kcal/mol):

| isomer | relative enthalpy (kcal/mol) |
| --- | --- |
| FC(F)/C=C/C=C\OC(F)(F)F | 9.9 |
| O=C(/C=C/C(F)F)CC(F)(F)F | 0.0 |
| FC(F)C1=C[C@@H](OC(F)(F)F)C1 | 20.4 |
| O=C[C@@H](/C=C/C(F)(F)F)C(F)F | 6.6 |
| FC(F)CC=C=COC(F)(F)F | 27.3 |

C10H11NO3 (±0.2 kcal/mol):

| isomer | relative enthalpy (kcal/mol) |
| --- | --- |
| CC(=O)C/C=N\C(=O)Cc1ccco1 | 0.1 |
| CC(=O)C/C=N/C(=O)Cc1ccco1 | 0.0 |

C15H21N3O (±0.3 kcal/mol):

| isomer | relative enthalpy (kcal/mol) |
| --- | --- |
| C[C@@H]1CN[C@H](NC(=O)c2cccnc2)C[C@@H]2CC[C@H]21 | 0.1 |
| C[C@@H]1CN[C@@H](NC(=O)c2cccnc2)C[C@@H]2CC[C@H]21 | 0.0 |
| C[C@@H]1CN[C@@H](NC(=O)c2cccnc2)C[C@H]2CC[C@H]21 | 0.4 |
| C[C@@H]1CN[C@H](NC(=O)c2cccnc2)C[C@@H]2CC[C@@H]21 | 2.3 |

C10H10FNO (±0.2 kcal/mol):

| isomer | relative enthalpy (kcal/mol) |
| --- | --- |
| CO/N=C/C=C/c1ccc(F)cc1 | 0.0 |
| CO/N=C/C=C\c1ccc(F)cc1 | 2.6 |
| CO/N=C\C=C/c1ccc(F)cc1 | 3.4 |
| CO/N=C\C=C\c1ccc(F)cc1 | 0.6 |